Vibrations, calculated (gas phase, harmonic):

**COC(=O)[C@H](C(=O)c1ncnc2cnccc12)S(N)(=O)=O, C11H10N4O5S**

Vibrational wavenumbers, cm⁻¹: 15, 22, 58, 73, 76, 93, 110, 139, 152, 175, 181, 196, 212, 226, 262, 282, 319, 356, 375, 383, 399, 458, 468, 477, 493, 510, 523, 564, 599, 643, 650, 693, 700, 745, 781, 805, 827, 832, 837, 852, 899, 921, 954, 958, 979, 991, 1005, 1043, 1054, 1084, 1126, 1153, 1166, 1184, 1213, 1222, 1232, 1260, 1269, 1312, 1318, 1348, 1370, 1411, 1426, 1435, 1472, 1480, 1498, 1504, 1508, 1591, 1605, 1610, 1648, 1757, 1779, 3070, 3119, 3155, 3182, 3191, 3198, 3203, 3252, 3512, 3620
Zero-point energy: 138.5 kcal/mol
Entropy at 298.15 K (vibrations below 60 cm^-1 counted as 60): 586.2 J/(mol K)
Rotational constants (GHz): 0.542, 0.192, 0.155

**COC(=O)[C@H](C(C)=O)C(=O)N(c1cc2ncccc2cn1)C(F)F, C15H13F2N3O4**

Vibrational wavenumbers, cm⁻¹: 25, 34, 39, 50, 57, 62, 85, 99, 109, 128, 135, 153, 156, 163, 184, 200, 232, 250, 274, 301, 336, 350, 365, 419, 425, 428, 468, 473, 505, 530, 544, 571, 581, 603, 644, 682, 696, 705, 726, 779, 785, 792, 799, 816, 867, 903, 915, 939, 944, 965, 980, 1003, 1007, 1010, 1041, 1044, 1086, 1092, 1117, 1142, 1164, 1184, 1188, 1205, 1216, 1239, 1244, 1261, 1283, 1321, 1340, 1361, 1372, 1380, 1396, 1407, 1411, 1430, 1468, 1478, 1479, 1489, 1494, 1497, 1506, 1527, 1616, 1637, 1666, 1729, 1782, 1802, 3051, 3068, 3070, 3128, 3153, 3155, 3165, 3166, 3186, 3186, 3201, 3212, 3245
Zero-point energy: 170.6 kcal/mol
Entropy at 298.15 K (vibrations below 60 cm^-1 counted as 60): 650.7 J/(mol K)
Rotational constants (GHz): 0.311, 0.209, 0.165

**COC(=O)[C@H](C(C)=O)[C@@H](Oc1cccnn1)C(=O)O, C11H12N2O6**

Vibrational wavenumbers, cm⁻¹: 23, 30, 41, 56, 63, 84, 91, 110, 117, 140, 153, 165, 172, 193, 250, 291, 304, 324, 369, 382, 386, 451, 504, 537, 547, 574, 608, 615, 633, 654, 700, 754, 769, 789, 810, 827, 893, 902, 942, 960, 997, 1007, 1012, 1030, 1056, 1058, 1073, 1119, 1149, 1184, 1186, 1199, 1200, 1216, 1231, 1240, 1301, 1322, 1333, 1361, 1377, 1398, 1428, 1434, 1474, 1476, 1479, 1491, 1497, 1507, 1605, 1638, 1785, 1797, 1810, 3047, 3066, 3068, 3102, 3130, 3152, 3171, 3187, 3196, 3210, 3224, 3772
Zero-point energy: 145.8 kcal/mol
Entropy at 298.15 K (vibrations below 60 cm^-1 counted as 60): 591.9 J/(mol K)
Rotational constants (GHz): 0.538, 0.306, 0.238

**COC(=O)[C@H](C(C)=O)c1cc(Oc2nnon2)cc(N)c1F, C12H11FN4O5**

Vibrational wavenumbers, cm⁻¹: 13, 15, 25, 40, 46, 57, 77, 100, 109, 133, 141, 160, 195, 222, 236, 247, 269, 287, 309, 319, 323, 333, 373, 393, 400, 478, 504, 529, 553, 577, 605, 610, 640, 646, 694, 737, 746, 754, 754, 764, 802, 828, 846, 864, 883, 926, 940, 980, 1018, 1026, 1050, 1060, 1067, 1098, 1126, 1173, 1185, 1190, 1205, 1227, 1247, 1275, 1309, 1332, 1346, 1361, 1385, 1394, 1479, 1480, 1485, 1492, 1498, 1499, 1506, 1546, 1619, 1649, 1661, 1691, 1783, 1787, 3049, 3069, 3076, 3124, 3154, 3166, 3188, 3204, 3215, 3577, 3684
Zero-point energy: 147.6 kcal/mol
Entropy at 298.15 K (vibrations below 60 cm^-1 counted as 60): 631.2 J/(mol K)
Rotational constants (GHz): 0.348, 0.216, 0.161